**Proton affinities (calculated, isolated molecules, 298.15 K, ±2 kJ/mol)**

CCc1cc(O)ccn1

| ion formed | atom | proton affinity (kJ/mol) |
| --- | --- | --- |
| CCc1cc(O)cc[nH+]1 | N | 965 |
| CCc1cc([OH2+])ccn1 | O | 715 |

CS(=O)(=O)NCC#N

| ion formed | atom | proton affinity (kJ/mol) |
| --- | --- | --- |
| CS(=O)(=O)NCC#[NH+] | N | 782 |
| CS(=O)(=[OH+])NCC#N | O | 778 |